Computed deprotonation enthalpies of C=CCCC(C#N)P(C)C (isolated molecules, 298.15 K, ±0.5 kcal/mol):

| ion formed | atom | deprotonation enthalpy (kcal/mol) |
| --- | --- | --- |
| C=CCC[C-](C#N)P(C)C | C | 358.2 |